One bond to hydrogen stretched or pressed, computed positions (Å) and forces (eV/Å, ±0.009). Atoms in the order of the SMILES, hydrogens last

molecule               bond     relaxed length (Å)  length (Å)  force on H, away from its neighbour (eV/Å)  energy above the relaxed shape (eV)
COC(=O)CNC(=O)CC1CCC1  C10–H22  1.08                1.20        -2.61                                       0.16

COC(=O)CNC(=O)CC1CCC1:

atom x y z Fx Fy Fz
C1 4.93 0.38 2.94 0.01 -0.03 -0.02
O2 3.95 1.01 2.11 -0.03 0.01 -0.01
C3 2.96 0.21 1.70 0.05 -0.02 0.02
O4 2.87 -0.95 2.00 -0.01 0.01 0.00
C5 1.98 0.95 0.83 -0.01 0.01 -0.02
N6 0.94 0.05 0.43 -0.03 -0.02 -0.02
C7 0.15 0.33 -0.64 0.03 0.04 0.00
O8 0.22 1.40 -1.22 0.01 -0.01 0.03
C9 -0.79 -0.78 -1.06 0.02 0.07 -0.11
C10 -2.07 -0.23 -1.66 0.49 1.37 -1.83
C11 -3.08 0.49 -0.73 0.03 0.06 -0.08
C12 -4.21 -0.17 -1.55 -0.01 -0.02 0.00
C13 -3.19 -1.22 -2.03 0.00 0.07 -0.09
H14 5.42 -0.43 2.39 0.00 0.01 0.02
H15 4.46 -0.03 3.83 0.00 0.00 0.01
H16 5.64 1.15 3.19 0.00 0.01 0.00
H17 2.50 1.35 -0.05 0.00 -0.01 0.01
H18 1.60 1.81 1.38 0.00 0.01 0.01
H19 0.96 -0.88 0.83 0.00 0.01 0.00
H20 -1.02 -1.42 -0.21 -0.02 0.00 0.01
H21 -0.26 -1.39 -1.79 -0.01 0.00 0.00
H22 -1.81 0.48 -2.59 -0.57 -1.54 2.03
H23 -3.03 0.07 0.28 0.01 -0.01 0.01
H24 -3.03 1.57 -0.67 -0.01 -0.01 0.01
H25 -5.09 -0.51 -1.01 0.01 0.00 0.00
H26 -4.53 0.48 -2.37 0.00 0.00 0.00
H27 -3.25 -1.57 -3.06 0.00 0.00 0.02
H28 -3.18 -2.08 -1.36 0.01 -0.01 0.01